Proton affinities (calculated, gas phase, 298.15 K, ±2 kJ/mol)

COc1ccc(CB(C)C)cc1

ion formed,atom,proton affinity (kJ/mol)
C[OH+]c1ccc(CB(C)C)cc1,O,794

C=C(C)CCOC(C)=O

ion formed,atom,proton affinity (kJ/mol)
C=C(C)CCOC(C)=[OH+],O,843
C=C(C)CC[OH+]C(C)=O,O,779